Computed reaction energies (isolated molecules, 298.15 K, ±3 kJ/mol):

{"reaction": "CC(=O)OC(C)Cc1ccccc1 + ClCl (chlorine) -> CC(=O)OC(C)Cc1ccccc1Cl + Cl (hydrogen chloride)", "reaction_enthalpy_kj_per_mol": -125}